A distorted molecule: computed forces (eV/Å, ±0.009) and positions (Å); atoms in the order of the SMILES, hydrogens last

NC/C=C/S

Energy above the relaxed shape: 3.65 eV

atom  Fx (eV/Å)  Fy (eV/Å)  Fz (eV/Å)  x (Å)  y (Å)  z (Å)
N1    -2.73      -4.52      7.39       -0.69  -0.16  -1.97
C2    2.23       -6.44      0.86       0.17   0.48   -1.03
C3    -3.68      10.34      4.72       0.49   -0.37  0.26
C4    0.26       5.12       -13.45     0.17   0.08   1.67
S5    1.00       -3.90      6.88       0.36   -0.63  3.00
H6    -1.28      4.10       -5.20      -0.93  0.37   -2.66
H7    2.13       -0.30      -1.90      -1.64  -0.23  -1.38
H8    -1.64      6.18       1.65       -0.02  1.37   -0.73
H9    2.35       0.69       -1.07      1.08   0.43   -1.51
H10   1.40       -9.35      -1.38      0.58   -1.27  0.12
H11   -0.07      -1.61      1.08       -0.01  1.21   1.56
H12   0.03       -0.32      0.44       0.72   -1.78  2.42